**Computed proton affinities (isolated molecules, 298.15 K, machine-learned potential, ±2 kJ/mol)**

NCc1c[nH]c(Cl)n1:

| ion formed | atom | proton affinity (kJ/mol) |
| --- | --- | --- |
| NCc1c[nH]c(Cl)[nH+]1 | N | 952 |
| [NH3+]Cc1c[nH]c(Cl)n1 | N | 944 |

C=CC(N)C(=O)NCC(C)=O:

| ion formed | atom | proton affinity (kJ/mol) |
| --- | --- | --- |
| C=CC([NH3+])C(=O)NCC(C)=O | N | 944 |
| C=CC(N)C(=[OH+])NCC(C)=O | O | 939 |

N#CC(CB(O)O)C(F)(F)F:

| ion formed | atom | proton affinity (kJ/mol) |
| --- | --- | --- |
| [NH+]#CC(CB(O)O)C(F)(F)F | N | 785 |
| N#CC(CB(O)[OH2+])C(F)(F)F | O | 756 |

NC(CF)CC(F)(F)F:

| ion formed | atom | proton affinity (kJ/mol) |
| --- | --- | --- |
| [NH3+]C(CF)CC(F)(F)F | N | 884 |

O=CCC=Cc1ccco1:

| ion formed | atom | proton affinity (kJ/mol) |
| --- | --- | --- |
| [OH+]=CCC=Cc1ccco1 | O | 840 |

COc1cc(N)nc(OC)n1:

| ion formed | atom | proton affinity (kJ/mol) |
| --- | --- | --- |
| COc1cc(N)nc(OC)[nH+]1 | N | 971 |
| COc1cc(N)[nH+]c(OC)n1 | N | 959 |
| COc1cc([NH3+])nc(OC)n1 | N | 862 |
| COc1cc(N)nc([OH+]C)n1 | O | 808 |
| COc1nc(N)cc([OH+]C)n1 | O | 786 |

C#CC(N)C(=O)OCF:

| ion formed | atom | proton affinity (kJ/mol) |
| --- | --- | --- |
| C#CC([NH3+])C(=O)OCF | N | 886 |

NCC1CCCC1=O:

| ion formed | atom | proton affinity (kJ/mol) |
| --- | --- | --- |
| [NH3+]CC1CCCC1=O | N | 949 |

CC(C)(C)CC(=N)OCc1ccc(C#N)cc1:

| ion formed | atom | proton affinity (kJ/mol) |
| --- | --- | --- |
| CC(C)(C)CC(=[NH2+])OCc1ccc(C#N)cc1 | N | 940 |
| CC(C)(C)CC(=N)OCc1ccc(C#[NH+])cc1 | N | 829 |
| CC(C)(C)CC(=N)[OH+]Cc1ccc(C#N)cc1 | O | 786 |

ClCC1COOC1:

| ion formed | atom | proton affinity (kJ/mol) |
| --- | --- | --- |
| ClCC1CO[OH+]C1 | O | 776 |

CN(C)c1ncccc1CO:

| ion formed | atom | proton affinity (kJ/mol) |
| --- | --- | --- |
| C[NH+](C)c1ncccc1CO | N | 975 |
| CN(C)c1[nH+]cccc1CO | N | 965 |